Computed bond lengths and angles (isolated molecules, atoms numbered as in the SMILES, hydrogens last):

CSCNC[C@]12C[C@@H](C(F)F)O[C@H]1CCS2:

| bond | length (Å) |
| --- | --- |
| C1-S2 | 1.801 |
| S2-C3 | 1.830 |
| C3-N4 | 1.440 |
| N4-C5 | 1.451 |
| C5-C6 | 1.520 |
| C6-C7 | 1.538 |
| C7-C8 | 1.536 |
| C8-C9 | 1.510 |
| C9-F10 | 1.353 |
| C9-F11 | 1.360 |
| C8-O12 | 1.418 |
| O12-C13 | 1.419 |
| C13-C14 | 1.510 |
| C14-C15 | 1.521 |
| C15-S16 | 1.818 |
| C13-C6 | 1.534 |
| S16-C6 | 1.841 |

| angle | value (degrees) |
| --- | --- |
| C1-S2-C3 | 98.4 |
| S2-C3-N4 | 117.3 |
| C3-N4-C5 | 114.5 |
| N4-C5-C6 | 110.8 |
| C5-C6-C7 | 113.3 |
| C5-C6-C13 | 111.8 |
| C5-C6-S16 | 109.9 |
| C7-C6-C13 | 103.7 |
| C7-C6-S16 | 112.6 |
| C13-C6-S16 | 105.0 |
| C6-C7-C8 | 104.1 |
| C7-C8-C9 | 114.6 |
| C7-C8-O12 | 107.5 |
| C9-C8-O12 | 106.7 |

O=S(=O)(Nc1ccncc1)[C@H]1CCCNC1:

| bond | length (Å) |
| --- | --- |
| O1=S2 | 1.427 |
| S2=O3 | 1.425 |
| S2-N4 | 1.650 |
| N4-C5 | 1.402 |
| C5:C6 | 1.394 |
| C6:C7 | 1.386 |
| C7:N8 | 1.335 |
| N8:C9 | 1.335 |
| C9:C10 | 1.389 |
| S2-C11 | 1.779 |
| C11-C12 | 1.529 |
| C12-C13 | 1.526 |
| C13-C14 | 1.519 |
| C14-N15 | 1.459 |
| N15-C16 | 1.456 |
| C10:C5 | 1.393 |
| C16-C11 | 1.525 |

| angle | value (degrees) |
| --- | --- |
| O1-S2-O3 | 121.4 |
| O1-S2-N4 | 104.1 |
| O1-S2-C11 | 109.5 |
| O3-S2-N4 | 108.3 |
| O3-S2-C11 | 107.4 |
| N4-S2-C11 | 105.1 |
| S2-N4-C5 | 125.4 |
| N4-C5-C6 | 118.8 |
| N4-C5-C10 | 123.1 |
| C6-C5-C10 | 118.1 |
| C5-C6-C7 | 118.8 |
| C6-C7-N8 | 124.1 |
| C7-N8-C9 | 116.1 |
| N8-C9-C10 | 124.9 |

COc1ccc([C@H]2C(=O)N[C@H]2C(=O)O)cc1:

| bond | length (Å) |
| --- | --- |
| C1-O2 | 1.415 |
| O2-C3 | 1.358 |
| C3:C4 | 1.391 |
| C4:C5 | 1.394 |
| C5:C6 | 1.390 |
| C6-C7 | 1.495 |
| C7-C8 | 1.545 |
| C8=O9 | 1.198 |
| C8-N10 | 1.374 |
| N10-C11 | 1.451 |
| C11-C12 | 1.505 |
| C12=O13 | 1.201 |
| C12-O14 | 1.343 |
| C6:C15 | 1.399 |
| C15:C16 | 1.382 |
| C16:C3 | 1.397 |
| C11-C7 | 1.577 |

| angle | value (degrees) |
| --- | --- |
| C1-O2-C3 | 116.9 |
| O2-C3-C4 | 124.4 |
| O2-C3-C16 | 115.8 |
| C4-C3-C16 | 119.8 |
| C3-C4-C5 | 119.6 |
| C4-C5-C6 | 121.2 |
| C5-C6-C7 | 121.5 |
| C5-C6-C15 | 118.4 |
| C7-C6-C15 | 120.1 |
| C6-C7-C8 | 117.9 |
| C6-C7-C11 | 119.0 |
| C8-C7-C11 | 84.1 |
| C7-C8-O9 | 135.4 |
| C7-C8-N10 | 91.9 |

O=C(O)[C@H](C[SiH3])CCO:

| bond | length (Å) |
| --- | --- |
| O1=C2 | 1.206 |
| C2-O3 | 1.344 |
| C2-C4 | 1.510 |
| C4-C5 | 1.540 |
| C5-Si6 | 1.880 |
| C4-C7 | 1.525 |
| C7-C8 | 1.519 |
| C8-O9 | 1.418 |

| angle | value (degrees) |
| --- | --- |
| O1-C2-O3 | 122.6 |
| O1-C2-C4 | 125.3 |
| O3-C2-C4 | 112.0 |
| C2-C4-C5 | 108.0 |
| C2-C4-C7 | 110.6 |
| C5-C4-C7 | 111.2 |
| C4-C5-Si6 | 117.2 |
| C4-C7-C8 | 113.4 |
| C7-C8-O9 | 113.0 |

CC(=O)[C@](N)(C#N)CCCO:

| bond | length (Å) |
| --- | --- |
| C1-C2 | 1.501 |
| C2=O3 | 1.207 |
| C2-C4 | 1.550 |
| C4-N5 | 1.463 |
| C4-C6 | 1.475 |
| C6#N7 | 1.157 |
| C4-C8 | 1.547 |
| C8-C9 | 1.528 |
| C9-C10 | 1.526 |
| C10-O11 | 1.412 |

| angle | value (degrees) |
| --- | --- |
| C1-C2-O3 | 123.1 |
| C1-C2-C4 | 117.5 |
| O3-C2-C4 | 119.4 |
| C2-C4-N5 | 109.5 |
| C2-C4-C6 | 107.2 |
| C2-C4-C8 | 110.2 |
| N5-C4-C6 | 110.7 |
| N5-C4-C8 | 111.1 |
| C6-C4-C8 | 108.0 |
| C4-C6-N7 | 179.3 |
| C4-C8-C9 | 115.7 |
| C8-C9-C10 | 115.6 |
| C9-C10-O11 | 112.6 |

CC(=O)CC(=O)O/N=C/CN:

| bond | length (Å) |
| --- | --- |
| C1-C2 | 1.504 |
| C2=O3 | 1.208 |
| C2-C4 | 1.525 |
| C4-C5 | 1.509 |
| C5=O6 | 1.196 |
| C5-O7 | 1.370 |
| O7-N8 | 1.416 |
| N8=C9 | 1.271 |
| C9-C10 | 1.502 |
| C10-N11 | 1.447 |

| angle | value (degrees) |
| --- | --- |
| C1-C2-O3 | 122.7 |
| C1-C2-C4 | 116.6 |
| O3-C2-C4 | 120.6 |
| C2-C4-C5 | 114.7 |
| C4-C5-O6 | 125.1 |
| C4-C5-O7 | 117.3 |
| O6-C5-O7 | 117.6 |
| C5-O7-N8 | 112.2 |
| O7-N8-C9 | 110.3 |
| N8-C9-C10 | 119.0 |
| C9-C10-N11 | 117.0 |